Calculated positions (pm) and forces (nN, ±0.014), distorted molecules. Atoms in the order of the SMILES, hydrogens last

CC(=O)CCC(=O)[C@H](O)OC(C)=O

Energy above the relaxed shape: 33 zJ

25
positions, forces
C -253.8 -115.2 -301.6 -0.271 -0.292 -2.058
C -170.6 -72.9 -188.3 0.249 0.706 3.136
O -213.0 -71.2 -73.1 0.073 -0.149 -1.074
C -29.5 -28.7 -212.2 2.204 -2.152 -2.041
C 48.8 -6.3 -83.5 -1.318 -1.152 -0.181
C -19.0 102.4 -8.5 0.519 1.083 2.296
O -55.7 207.6 -55.6 -0.142 -0.156 -0.630
C -27.9 86.7 144.6 -1.770 -0.388 0.256
O -100.8 188.9 201.2 0.470 -0.558 0.146
O 107.0 91.6 194.5 -0.170 0.275 -0.314
C 159.9 -23.1 238.8 0.233 -1.788 0.536
C 291.8 0.3 307.9 -0.665 -1.277 -1.014
O 108.3 -132.4 226.0 0.391 1.231 -0.018
H -356.5 -127.7 -268.8 0.049 -0.263 -0.043
H -250.9 -38.3 -381.7 0.114 -0.861 0.601
H -212.8 -210.2 -342.7 -0.592 0.972 0.239
H 23.6 -109.8 -272.9 -1.148 1.704 0.870
H -30.3 61.8 -273.5 0.013 -0.104 -0.006
H 150.0 24.9 -106.2 0.372 0.041 -0.022
H 49.8 -97.8 -21.0 0.199 0.816 -0.631
H -75.8 -8.3 173.3 0.807 0.464 -0.326
H -102.3 260.4 137.2 0.027 0.457 -0.464
H 275.4 53.1 398.3 -0.323 0.943 1.367
H 355.8 59.1 245.5 0.617 0.535 -0.529
H 337.0 -95.4 330.6 0.060 -0.090 -0.099

C#CC[C@H]1CC[C@H](c2ccc([N+](=O)[O-])cc2)C1=O

Energy above the relaxed shape: 445 zJ

31
positions, forces
C 273.4 266.7 266.7 2.221 -1.266 2.800
C 193.3 307.9 190.8 -4.114 2.100 -4.396
C 99.2 355.2 86.3 0.583 9.634 3.758
C 64.8 261.1 -12.4 -0.131 -7.173 -5.499
C 186.7 188.6 -86.3 -1.996 2.105 -3.475
C 130.4 48.6 -128.0 3.221 0.695 0.410
C 56.9 9.0 -3.8 -2.095 -2.694 2.087
C -39.0 -109.7 -12.6 3.469 2.422 -9.391
C -107.5 -151.3 90.2 -3.137 -0.125 10.255
C -192.5 -258.7 87.3 -4.581 -1.071 0.004
C -222.6 -312.7 -38.9 -2.861 -3.593 7.671
N -317.3 -427.2 -39.9 5.700 0.294 -17.538
O -371.1 -465.4 49.6 -6.591 -3.434 13.101
O -330.6 -488.5 -157.1 1.108 3.353 3.994
C -148.4 -290.1 -141.9 6.010 5.398 -9.758
C -60.0 -174.1 -138.3 -0.476 -2.612 2.369
C -10.4 137.1 50.7 1.567 2.755 -0.788
O -98.6 156.6 130.2 -0.119 -1.729 -0.118
H 331.8 234.1 346.7 0.944 -0.443 0.714
H 0.9 395.3 133.3 2.611 -1.196 -0.543
H 144.4 458.8 37.1 -1.383 -4.170 1.807
H -6.3 300.4 -89.3 0.975 -0.164 0.903
H 272.0 179.9 -19.6 0.068 0.061 -0.123
H 212.3 247.8 -182.8 -0.021 -1.395 2.841
H 214.3 -22.0 -158.3 -1.752 1.246 0.881
H 66.0 58.6 -213.9 -0.618 0.177 -0.335
H 128.3 -23.8 74.9 -0.128 0.938 -0.489
H -100.6 -93.5 188.5 0.196 -1.567 -2.180
H -261.8 -295.2 169.6 2.211 1.288 -1.253
H -155.4 -337.9 -242.1 -0.512 0.149 2.009
H 0.0 -150.9 -225.7 -0.372 0.010 0.282